Effects of one substituent (calculated, gas phase, 298.15 K, ±2 kJ/mol):

**Bond dissociation enthalpy**

substituent: molecule; product; bond dissociation enthalpy (kJ/mol)
ethynyl: C#CCSCS(C)(=O)=O; C#C[CH2] + CS(=O)(=O)C[S]; 270.6
cyano: CS(=O)(=O)CSCC#N; CS(=O)(=O)C[S] + [CH2]C#N; 280.6
methylthio: CSCSCS(C)(=O)=O; [CH2]SC + CS(=O)(=O)C[S]; 295.3
acetyl: CC(=O)CSCS(C)(=O)=O; [CH2]C(C)=O + CS(=O)(=O)C[S]; 299.8
methoxycarbonyl: COC(=O)CSCS(C)(=O)=O; [CH2]C(=O)OC + CS(=O)(=O)C[S]; 302.2
acetamido: CC(=O)NCSCS(C)(=O)=O; [CH2]NC(C)=O + CS(=O)(=O)C[S]; 305.5
chloro: CS(=O)(=O)CSCCl; CS(=O)(=O)C[S] + [CH2]Cl; 309.0
nitro: CS(=O)(=O)CSC[N+](=O)[O-]; CS(=O)(=O)C[S] + [CH2][N+](=O)[O-]; 311.0
carbamoyl: CS(=O)(=O)CSCC(N)=O; CS(=O)(=O)C[S] + [CH2]C(N)=O; 313.0
methyl: CCSCS(C)(=O)=O; [CH2]C + CS(=O)(=O)C[S]; 319.2
ethyl: CCCSCS(C)(=O)=O; [CH2]CC + CS(=O)(=O)C[S]; 321.0
benzyl: CS(=O)(=O)CSCCc1ccccc1; CS(=O)(=O)C[S] + [CH2]Cc1ccccc1; 330.1

substituent: molecule; product; bond dissociation enthalpy (kJ/mol)
carbamoyl: CC(=O)OC(CCCO)C(N)=O; CC([O])=O + NC(=O)[CH]CCCO; 339.2
carboxy: CC(=O)OC(CCCO)C(=O)O; CC([O])=O + O=C(O)[CH]CCCO; 339.7
dimethylphosphino: CC(=O)OC(CCCO)P(C)C; CC([O])=O + CP(C)[CH]CCCO; 353.5
nitro: CC(=O)OC(CCCO)[N+](=O)[O-]; CC([O])=O + O=[N+]([O-])[CH]CCCO; 360.1
H: CC(=O)OCCCCO; CC([O])=O + [CH2]CCCO; 375.5
cyclopropyl: CC(=O)OC(CCCO)C1CC1; CC([O])=O + OCCC[CH]C1CC1; 377.1
hydroxy: CC(=O)OC(O)CCCO; CC([O])=O + O[CH]CCCO; 393.5

**Deprotonation enthalpy**

substituent: molecule; product; deprotonation enthalpy (kJ/mol)
nitro: CSCC(=O)N(C)C[N+](=O)[O-]; CSCC(=O)N(C)[CH-][N+](=O)[O-]; 1437.7
formyl: CSCC(=O)N(C)CC=O; CSCC(=O)N(C)[CH-]C=O; 1446.2
acetyl: CSCC(=O)N(C)CC(C)=O; CSCC(=O)N(C)[CH-]C(C)=O; 1464.1
carboxy: CSCC(=O)N(C)CC(=O)O; CSCC(=O)N(C)[CH-]C(=O)O; 1475.4
cyano: CSCC(=O)N(C)CC#N; CSCC(=O)N(C)[CH-]C#N; 1485.3
methoxycarbonyl: COC(=O)CN(C)C(=O)CSC; COC(=O)[CH-]N(C)C(=O)CSC; 1486.0
methylsulfonyl: CSCC(=O)N(C)CS(C)(=O)=O; CSCC(=O)N(C)[CH-]S(C)(=O)=O; 1488.9
carbamoyl: CSCC(=O)N(C)CC(N)=O; CSCC(=O)N(C)[CH-]C(N)=O; 1506.9
methylsulfinyl: CSCC(=O)N(C)CS(C)=O; CSCC(=O)N(C)[CH-]S(C)=O; 1508.5